Calculated electron affinities of radicals (isolated molecules, 298.15 K, ±2 kJ/mol)

| radical | anion | electron affinity (kJ/mol) |
| --- | --- | --- |
| [CH2]S(=O)(=O)CS | [CH2-]S(=O)(=O)CS | 239.1 |
| CS(=O)(=O)[CH]S | CS(=O)(=O)[CH-]S | 208.5 |
| CS(=O)(=O)C[S] | CS(=O)(=O)C[S-] | 284.4 |
| [CH2]C(=O)c1nc(C)cs1 | [CH2-]C(=O)c1nc(C)cs1 | 218.4 |
| CC(C)(C)C1[CH]C(=O)C=CC1 | CC(C)(C)C1[CH-]C(=O)C=CC1 | 165.2 |
| C=CC(OC(=O)[CH]S(C)(=O)=O)C(F)F | C=CC(OC(=O)[CH-]S(C)(=O)=O)C(F)F | 336.2 |
| [CH2]S(=O)(=O)CC(=O)OC(C=C)C(F)F | C=CC(OC(=O)CS([CH2-])(=O)=O)C(F)F | 267.9 |
| [C]#CCCC(=N)C(C)C | [C-]#CCCC(=N)C(C)C | 299.3 |
| [C]#Cc1c[nH]c2cc(N(C)C)ccc12 | [C-]#Cc1c[nH]c2cc(N(C)C)ccc12 | 252.9 |
| C#CC1=C[N]c2cc(N(C)C)ccc21 | C#Cc1c[n-]c2cc(N(C)C)ccc12 | 230.4 |
| CC(=O)[CH][SiH2]Cc1ccco1 | CC(=O)[CH-][SiH2]Cc1ccco1 | 240.4 |
| [NH]C(CCl)CCc1ccccc1 | [NH-]C(CCl)CCc1ccccc1 | 158.7 |
| CCC12C[N]CCC1c1ccccc1C(C(C)(C)C)S2 | CCC12C[N-]CCC1c1ccccc1C(C(C)(C)C)S2 | 117.9 |